## Conformers (calculated, gas phase, atoms numbered as in the SMILES, hydrogens last, from a machine-learned potential, ±0.1 kcal/mol)

### C#CC[C@H](Cc1ccc(OC)cc1)C(=O)O

conformer,shape,ΔE (kcal/mol)
1,C2-C3-C4-C5 -60°; C3-C4-C5-C6 -61°; C4-C5-C6-C7 -87°; C8-C9-O10-C11 -179°; C3-C4-C14-O15 4°,0.00
2,C2-C3-C4-C5 -64°; C3-C4-C5-C6 174°; C4-C5-C6-C7 96°; C8-C9-O10-C11 0°; C3-C4-C14-O15 79°,0.62
3,C2-C3-C4-C5 -177°; C3-C4-C5-C6 -180°; C4-C5-C6-C7 -80°; C8-C9-O10-C11 -179°; C3-C4-C14-O15 59°,0.90
4,C2-C3-C4-C5 -177°; C3-C4-C5-C6 180°; C4-C5-C6-C7 -82°; C8-C9-O10-C11 0°; C3-C4-C14-O15 59°,1.00
5,C2-C3-C4-C5 -175°; C3-C4-C5-C6 64°; C4-C5-C6-C7 74°; C8-C9-O10-C11 0°; C3-C4-C14-O15 39°,1.10

### C#CC[C@H](S)C(=O)O

conformer,shape,ΔE (kcal/mol)
1,C2-C3-C4-S5 -174°; C3-C4-S5-H13 -64°; C3-C4-C6-O7 43°; C4-C6-O8-H14 -177°,0.00
2,C2-C3-C4-S5 -64°; C3-C4-S5-H13 -63°; C3-C4-C6-O7 37°; C4-C6-O8-H14 -177°,0.94
3,C2-C3-C4-S5 -172°; C3-C4-S5-H13 176°; C3-C4-C6-O7 22°; C4-C6-O8-H14 -177°,1.12
4,C2-C3-C4-S5 -178°; C3-C4-S5-H13 174°; C3-C4-C6-O7 -148°; C4-C6-O8-H14 178°,1.43
5,C2-C3-C4-S5 66°; C3-C4-S5-H13 -75°; C3-C4-C6-O7 107°; C4-C6-O8-H14 177°,1.55

### C#CCC[C@H](C#CC)C(=O)O

conformer,shape,ΔE (kcal/mol)
1,C2-C3-C4-C5 59°; C3-C4-C5-C6 -174°; C4-C5-C9-O10 19°; C5-C9-O11-H21 -178°,0.00
2,C2-C3-C4-C5 -61°; C3-C4-C5-C6 -62°; C4-C5-C9-O10 13°; C5-C9-O11-H21 -179°,0.06
3,C2-C3-C4-C5 -179°; C3-C4-C5-C6 -61°; C4-C5-C9-O10 16°; C5-C9-O11-H21 -178°,0.98
4,C2-C3-C4-C5 -177°; C3-C4-C5-C6 57°; C4-C5-C9-O10 -8°; C5-C9-O11-H21 178°,0.98
5,C2-C3-C4-C5 -177°; C3-C4-C5-C6 61°; C4-C5-C9-O10 -72°; C5-C9-O11-H21 -178°,1.54

### C#CCC[C@H](C(=O)O)C(=O)OC

conformer,shape,ΔE (kcal/mol)
1,C2-C3-C4-C5 59°; C3-C4-C5-C6 -173°; C4-C5-C6-O7 -101°; C5-C6-O8-H19 -177°; C4-C5-C9-O10 12°,0.00
2,C2-C3-C4-C5 -60°; C3-C4-C5-C6 -68°; C4-C5-C6-O7 -9°; C5-C6-O8-H19 177°; C4-C5-C9-O10 94°,0.19
3,C2-C3-C4-C5 60°; C3-C4-C5-C6 -175°; C4-C5-C6-O7 14°; C5-C6-O8-H19 -179°; C4-C5-C9-O10 46°,0.24
4,C2-C3-C4-C5 -59°; C3-C4-C5-C6 -69°; C4-C5-C6-O7 -5°; C5-C6-O8-H19 179°; C4-C5-C9-O10 -96°,0.38
5,C2-C3-C4-C5 -80°; C3-C4-C5-C6 -175°; C4-C5-C6-O7 83°; C5-C6-O8-H19 -8°; C4-C5-C9-O10 82°; hydrogen bond O8-H···O10 1.78 Å,0.68

### C#CCC[C@H](C(=O)O)c1ccc(Cl)cc1

conformer,shape,ΔE (kcal/mol)
1,C2-C3-C4-C5 59°; C3-C4-C5-C6 -179°; C4-C5-C6-O7 -29°; C5-C6-O8-H22 177°; C4-C5-C9-C10 68°,0.00
2,C2-C3-C4-C5 -60°; C3-C4-C5-C6 -64°; C4-C5-C6-O7 -27°; C5-C6-O8-H22 177°; C4-C5-C9-C10 -113°,0.31
3,C2-C3-C4-C5 -177°; C3-C4-C5-C6 -65°; C4-C5-C6-O7 -31°; C5-C6-O8-H22 177°; C4-C5-C9-C10 -115°,1.32
4,C2-C3-C4-C5 179°; C3-C4-C5-C6 -179°; C4-C5-C6-O7 -35°; C5-C6-O8-H22 177°; C4-C5-C9-C10 -118°,1.37
5,C2-C3-C4-C5 60°; C3-C4-C5-C6 -174°; C4-C5-C6-O7 134°; C5-C6-O8-H22 -178°; C4-C5-C9-C10 -117°,1.39

### C#CCC[C@H](C(=O)O)c1ccc(OC)cc1

conformer,shape,ΔE (kcal/mol)
1,C2-C3-C4-C5 60°; C3-C4-C5-C6 -179°; C4-C5-C6-O7 -29°; C5-C6-O8-H23 177°; C4-C5-C9-C10 -112°,0.00
2,C2-C3-C4-C5 -60°; C3-C4-C5-C6 -64°; C4-C5-C6-O7 -28°; C5-C6-O8-H23 177°; C4-C5-C9-C10 -113°,0.38
3,C2-C3-C4-C5 -60°; C3-C4-C5-C6 -64°; C4-C5-C6-O7 -27°; C5-C6-O8-H23 177°; C4-C5-C9-C10 -115°,0.43
4,C2-C3-C4-C5 -178°; C3-C4-C5-C6 -64°; C4-C5-C6-O7 -32°; C5-C6-O8-H23 176°; C4-C5-C9-C10 -116°,1.30
5,C2-C3-C4-C5 61°; C3-C4-C5-C6 -174°; C4-C5-C6-O7 134°; C5-C6-O8-H23 -178°; C4-C5-C9-C10 -118°,1.30